Proton affinities of CSc1ccc([N+](=O)[O-])s1 (computed, isolated molecules, 298.15 K, from a machine-learned potential, ±0.5 kcal/mol):

| ion formed | atom | proton affinity (kcal/mol) |
| --- | --- | --- |
| C[SH+]c1ccc([N+](=O)[O-])s1 | S | 187.1 |